Conformers of Cl[C@H](Nc1ccoc1)O[C@@H]1CSCO[C@H]1Br (calculated, isolated molecules, atoms numbered as in the SMILES, hydrogens last, ±0.1 kcal/mol)

conformer,shape,relative energy (kcal/mol)
1,Cl1-C2-N3-C4 160°; C2-N3-C4-C5 -156°; Cl1-C2-O9-C10 65°; C2-O9-C10-C11 -134°; O9 on C10 axial; Br16 on C15 axial,0.00
2,Cl1-C2-N3-C4 156°; C2-N3-C4-C5 42°; Cl1-C2-O9-C10 65°; C2-O9-C10-C11 -135°; O9 on C10 axial; Br16 on C15 axial,1.02
3,Cl1-C2-N3-C4 169°; C2-N3-C4-C5 -149°; Cl1-C2-O9-C10 -67°; C2-O9-C10-C11 -88°; O9 on C10 axial; Br16 on C15 axial,2.49
4,Cl1-C2-N3-C4 80°; C2-N3-C4-C5 159°; Cl1-C2-O9-C10 45°; C2-O9-C10-C11 177°; O9 on C10 axial; Br16 on C15 axial,2.96
5,Cl1-C2-N3-C4 61°; C2-N3-C4-C5 23°; Cl1-C2-O9-C10 -141°; C2-O9-C10-C11 -68°; O9 on C10 axial; Br16 on C15 axial,3.92